A relaxed molecule: calculated positions (Å); atoms in the order of the SMILES, hydrogens last

30
C10H17F2N
C -1.85 -0.86 -3.41
C -2.03 -0.17 -2.28
C -1.28 -0.45 -1.01
C -0.35 0.72 -0.68
C 0.37 0.62 0.67
C 1.38 1.73 0.80
C 1.37 2.64 1.78
N 0.91 -0.72 0.89
C 1.98 -1.08 -0.03
C 1.35 -0.91 2.26
C -2.23 -0.73 0.14
F -2.99 0.38 0.40
F -3.09 -1.72 -0.19
H -1.16 -1.69 -3.46
H -2.39 -0.61 -4.31
H -2.73 0.65 -2.25
H -0.69 -1.36 -1.13
H -0.92 1.65 -0.68
H 0.38 0.81 -1.48
H -0.37 0.77 1.47
H 2.14 1.78 0.03
H 2.11 3.42 1.83
H 0.62 2.61 2.55
H 1.66 -0.94 -1.06
H 2.23 -2.13 0.11
H 2.90 -0.49 0.13
H 1.64 -1.95 2.40
H 0.53 -0.68 2.94
H 2.20 -0.28 2.53
H -1.71 -1.01 1.05

Bonds of each atom but hydrogen, with their lengths:
C1: C2 1.34, H14 1.08, H15 1.08
C2: C1 1.34, C3 1.50, H16 1.08
C3: C2 1.50, C4 1.53, C11 1.52, H17 1.09
C4: C3 1.53, C5 1.53, H18 1.09, H19 1.09
C5: C4 1.53, C6 1.51, N8 1.46, H20 1.10
C6: C5 1.51, C7 1.34, H21 1.08
C7: C6 1.34, H22 1.08, H23 1.08
N8: C5 1.46, C9 1.46, C10 1.45
C9: N8 1.46, H24 1.09, H25 1.09, H26 1.10
C10: N8 1.45, H27 1.09, H28 1.09, H29 1.09
C11: C3 1.52, F12 1.37, F13 1.35, H30 1.08
F12: C11 1.37
F13: C11 1.35

Double bonds: C1=C2, C6=C7

SMILES: C=C[C@@H](C[C@H](C=C)N(C)C)C(F)F